Isomers (computed, gas phase, 298.15 K)

C13H8N8 (±0.013 eV)

isomer: ΔH relative to the lowest isomer listed (eV)
C(=N/c1cccc2c1nnc1ncncc12)/c1cn[nH]n1: 0.096
C(=N\c1cccc2c1nnc1ncncc12)/c1cn[nH]n1: 0.000

C6H10N2O3 (±0.009 eV)

NC[C@H]1C(=O)N[C@H]1CC(=O)O: 0.031
NC[C@H]1C(=O)N[C@@H]1CC(=O)O: 0.000

C11H14N4OS (±0.03 eV)

CN(C)[C@H](c1cocn1)[C@H]1Cc2nnsc2C1: 1.029
NC(=O)c1cccnc1/N=N\[C@H]1CCCCS1: 0.000

C10H14FN7O2 (±0.013 eV)

C[C@H](C/C(=N\O)Nc1nnoc1F)c1c[nH]nc1CN: 0.018
C[C@H](C/C(=N/O)Nc1nnoc1F)c1c[nH]nc1CN: 0.000

C8H10OS (±0.02 eV)

C#CC/C=C\OCC(=C)S: 3.449
C#CCC(=O)/C=C/CSC: 2.521
C=C/C=C(\S)C(=O)C(=C)C: 1.523
CC(=O)/C=C/C=C/C=C/S: 1.367
OCc1ccc(C2CC2)s1: 1.290
C[C@H](CC=O)c1cccs1: 0.454
CC(C)c1ccc(C=O)s1: 0.217
CCc1ccc(C(C)=O)s1: 0.000

C5H12BNO4 (±0.02 eV)

COCCOC(=N)CB(O)O: 0.745
N=C(CB(O)O)OCCCO: 0.299
O=CN(CCCO)CB(O)O: 0.000